Proton affinities (calculated, isolated molecules, 298.15 K, ±0.5 kcal/mol)

C[Si](C)(C)C(N)CB(O)O

{"ion_formed": "C[Si](C)(C)C([NH3+])CB(O)O", "atom": "N", "proton_affinity_kcal_per_mol": 229.6}
{"ion_formed": "C[Si](C)(C)C(N)CB(O)[OH2+]", "atom": "O", "proton_affinity_kcal_per_mol": 192.4}

C[Si](C)(C)CC(N)CC(=O)O

{"ion_formed": "C[Si](C)(C)CC([NH3+])CC(=O)O", "atom": "N", "proton_affinity_kcal_per_mol": 228.5}

C[Si](C)(C)CCN

{"ion_formed": "C[Si](C)(C)CC[NH3+]", "atom": "N", "proton_affinity_kcal_per_mol": 223.4}

Cc1ccc(C(N)C[N+](=O)[O-])cc1

{"ion_formed": "Cc1ccc(C([NH3+])C[N+](=O)[O-])cc1", "atom": "N", "proton_affinity_kcal_per_mol": 218.8}